## Isomers, computed (isolated molecules, 298.15 K, ±0.011 eV)

### C17H21Cl2O3PS

| isomer | ΔH relative to the lowest isomer listed (eV) |
| --- | --- |
| C#CC[P@@](C)c1c(Cl)c(Cl)c(CC(C)=O)c(SC)c1O[C@H](C)CO | 0.000 |
| C#CC[P@@](C)c1c(Cl)c(Cl)c(CC(C)=O)c(SC)c1O[C@@H](C)CO | 0.028 |

### C8H12O

| isomer | ΔH relative to the lowest isomer listed (eV) |
| --- | --- |
| C=C(C)C(=C)/C=C/CO | 0.000 |
| C=C(C)C(=C)/C=C\CO | 0.032 |